**Reaction enthalpies from bond strengths (calculated, gas phase, 298.15 K, bond dissociation enthalpies in kcal/mol, ±0.5 kcal/mol)**

CC(S)CCC=O + methane, C → CCCC=O + CCS
Broken: C-C in CC(S)CCC=O 84.1, C-H in methane, C 104.7
Formed: C-C in CCCC=O 89.4, C-H in CCS 93.7
ΔH = 188.8 - 183.1 = 5.7 kcal/mol